**Computed bond dissociation enthalpy by substituent (isolated molecules, 298.15 K, ±2 kJ/mol)**

| substituent | molecule | product | bond dissociation enthalpy (kJ/mol) |
| --- | --- | --- | --- |
| H | CSc1ccccc1 (methylthiobenzene) | CSc1[c]cccc1 + [H] | 465.2 |
| methyl | CSc1cccc(C)c1 | CSc1[c]ccc(C)c1 + [H] | 466.6 |
| amino | CSc1cccc(N)c1 | CSc1[c]ccc(N)c1 + [H] | 469.6 |
| vinyl | C=Cc1cccc(SC)c1 | C=Cc1cc[c]c(SC)c1 + [H] | 470.6 |
| acetyl | CSc1cccc(C(C)=O)c1 | CSc1[c]ccc(C(C)=O)c1 + [H] | 472.3 |
| methylthio | CSc1cccc(SC)c1 | CSc1[c]ccc(SC)c1 + [H] | 472.4 |
| methylsulfonyl | CSc1cccc(S(C)(=O)=O)c1 | CSc1[c]ccc(S(C)(=O)=O)c1 + [H] | 472.9 |
| methoxy | COc1cccc(SC)c1 | COc1cc[c]c(SC)c1 + [H] | 473.5 |

| substituent | molecule | product | bond dissociation enthalpy (kJ/mol) |
| --- | --- | --- | --- |
| cyclopropyl | O=C(CC1CC1)OCBr | O=C(CC1CC1)O[CH]Br + [H] | 415.7 |
| isopropyl | CC(C)CC(=O)OCBr | CC(C)CC(=O)O[CH]Br + [H] | 416.5 |
| mercapto | O=C(CS)OCBr | O=C(CS)O[CH]Br + [H] | 416.6 |
| diazomethyl | [N-]=[N+]=CCC(=O)OCBr | [N-]=[N+]=CCC(=O)O[CH]Br + [H] | 417.3 |
| bromo | O=C(CBr)OCBr | O=C(CBr)O[CH]Br + [H] | 417.4 |
| methoxycarbonyl | COC(=O)CC(=O)OCBr | COC(=O)CC(=O)O[CH]Br + [H] | 418.2 |
| acetyl | CC(=O)CC(=O)OCBr | CC(=O)CC(=O)O[CH]Br + [H] | 418.6 |
| methylsulfinyl | CS(=O)CC(=O)OCBr | CS(=O)CC(=O)O[CH]Br + [H] | 419.0 |

| substituent | molecule | product | bond dissociation enthalpy (kJ/mol) |
| --- | --- | --- | --- |
| isopropyl | CC(C)c1cc2cccc(C(C)(C)C)c2[nH]1 | CC(C)c1[c]c2cccc(C(C)(C)C)c2[nH]1 + [H] | 500.0 |
| aminomethyl | CC(C)(C)c1cccc2cc(CN)[nH]c12 | CC(C)(C)c1cccc2[c]c(CN)[nH]c12 + [H] | 500.9 |
| ethynyl | C#Cc1cc2cccc(C(C)(C)C)c2[nH]1 | C#Cc1[c]c2cccc(C(C)(C)C)c2[nH]1 + [H] | 504.3 |
| methoxycarbonyl | COC(=O)c1cc2cccc(C(C)(C)C)c2[nH]1 | COC(=O)c1[c]c2cccc(C(C)(C)C)c2[nH]1 + [H] | 504.6 |
| carboxy | CC(C)(C)c1cccc2cc(C(=O)O)[nH]c12 | CC(C)(C)c1cccc2[c]c(C(=O)O)[nH]c12 + [H] | 505.0 |
| chloro | CC(C)(C)c1cccc2cc(Cl)[nH]c12 | CC(C)(C)c1cccc2[c]c(Cl)[nH]c12 + [H] | 507.0 |
| acetoxy | CC(=O)Oc1cc2cccc(C(C)(C)C)c2[nH]1 | CC(=O)Oc1[c]c2cccc(C(C)(C)C)c2[nH]1 + [H] | 507.4 |
| nitro | CC(C)(C)c1cccc2cc([N+](=O)[O-])[nH]c12 | CC(C)(C)c1cccc2[c]c([N+](=O)[O-])[nH]c12 + [H] | 510.2 |